## Effects of one substituent, calculated (isolated molecules, 298.15 K, machine-learned potential, ±2 kJ/mol)

### Bond dissociation enthalpy

substituent: molecule, product, bond dissociation enthalpy (kJ/mol)
mercapto: NC(=O)CNC(=O)C(N)S, NC(=O)CNC(=O)[CH]S + [NH2], 328.8
tert-butyl: CC(C)(C)C(N)C(=O)NCC(N)=O, CC(C)(C)[CH]C(=O)NCC(N)=O + [NH2], 345.3
ethyl: CCC(N)C(=O)NCC(N)=O, CC[CH]C(=O)NCC(N)=O + [NH2], 347.4
chloro: NC(=O)CNC(=O)C(N)Cl, NC(=O)CNC(=O)[CH]Cl + [NH2], 347.4
carbamoyl: NC(=O)CNC(=O)C(N)C(N)=O, NC(=O)[CH]C(=O)NCC(N)=O + [NH2], 348.1
benzyl: NC(=O)CNC(=O)C(N)Cc1ccccc1, NC(=O)CNC(=O)[CH]Cc1ccccc1 + [NH2], 352.5
hydroxymethyl: NC(=O)CNC(=O)C(N)CO, NC(=O)CNC(=O)[CH]CO + [NH2], 356.3
nitro: NC(=O)CNC(=O)C(N)[N+](=O)[O-], NC(=O)CNC(=O)[CH][N+](=O)[O-] + [NH2], 366.1

### Proton affinity

substituent: molecule, product, proton affinity (kJ/mol)
nitro: O=C(COS(=O)(=O)O)OC[N+](=O)[O-], O=[N+]([O-])COC(=[OH+])COS(=O)(=O)O, 767.5
cyano: N#CCOC(=O)COS(=O)(=O)O, N#CCOC(=[OH+])COS(=O)(=O)O, 771.9
fluoro: O=C(COS(=O)(=O)O)OCF, O=S(=O)(O)OCC(=[OH+])OCF, 782.6
methylsulfonyl: CS(=O)(=O)COC(=O)COS(=O)(=O)O, CS(=O)(=O)COC(=[OH+])COS(=O)(=O)O, 793.0
H: COC(=O)COS(=O)(=O)O, COC(=[OH+])COS(=O)(=O)O, 804.8
methyl: CCOC(=O)COS(=O)(=O)O, CCOC(=[OH+])COS(=O)(=O)O, 814.8
phenyl: O=C(COS(=O)(=O)O)OCc1ccccc1, O=S(=O)(O)OCC(=[OH+])OCc1ccccc1, 824.1
benzyl: O=C(COS(=O)(=O)O)OCCc1ccccc1, O=S(=O)(O)OCC(=[OH+])OCCc1ccccc1, 828.5